# Calculated tautomeric equilibria (gas phase, 298.15 K, machine-learned potential, ±1.5 kJ/mol)

{"tautomer_a": "NCOC(=O)NCF", "tautomer_b": "NCOC(O)=NCF", "delta_h_a_to_b_kj_per_mol": 82, "delta_g_a_to_b_kj_per_mol": 81}
{"tautomer_a": "NCOC(=O)NCO", "tautomer_b": "NCOC(O)=NCO", "delta_h_a_to_b_kj_per_mol": 79, "delta_g_a_to_b_kj_per_mol": 82}
{"tautomer_a": "NCOC(=O)NCS", "tautomer_b": "NCOC(O)=NCS", "delta_h_a_to_b_kj_per_mol": 79, "delta_g_a_to_b_kj_per_mol": 81}
{"tautomer_a": "O=C(NCBr)OCF", "tautomer_b": "OC(=NCBr)OCF", "delta_h_a_to_b_kj_per_mol": 80, "delta_g_a_to_b_kj_per_mol": 81}
{"tautomer_a": "O=C(NCBr)OCO", "tautomer_b": "OCOC(O)=NCBr", "delta_h_a_to_b_kj_per_mol": 85, "delta_g_a_to_b_kj_per_mol": 84}
{"tautomer_a": "O=C(NCBr)OCS", "tautomer_b": "OC(=NCBr)OCS", "delta_h_a_to_b_kj_per_mol": 79, "delta_g_a_to_b_kj_per_mol": 81}